## Isomers of C14H22N4O2S (calculated, gas phase, 298.15 K, machine-learned potential, ±4 kJ/mol)

| isomer | enthalpy above the lowest of these (kJ/mol) |
| --- | --- |
| NS(=O)(=O)[C@@H]1CC[C@@H]2CC[C@@H]2[C@H]1CCCc1cnncn1 | 113 |
| O=C(Nc1ccco1)N[C@@H]1CCN[C@@H]2NCSCC[C@@H]2C1 | 0 |